Distorted molecules: calculated positions (Å) and forces (meV/Å, ±9); atoms in the order of the SMILES, hydrogens last

FC(F)(F)O/C=C\C=N\CCl

Energy above the relaxed shape: 261 meV

atom x y z Fx Fy Fz
F1 1.329 1.375 -3.183 77 428 88
C2 2.003 0.828 -2.162 2350 1175 -2448
F3 2.948 1.770 -1.770 -1325 -1061 -196
F4 2.649 -0.207 -2.642 568 -292 -101
O5 1.223 0.408 -1.239 -1772 238 2679
C6 0.465 1.415 -0.609 -348 -1208 700
C7 -0.402 1.056 0.354 334 359 -374
C8 -0.649 -0.317 0.815 -413 1515 -161
N9 -1.547 -0.488 1.708 257 -1406 9
C10 -1.704 -1.915 2.066 -108 1175 575
Cl11 -3.314 -2.460 1.585 -59 -121 -136
H12 0.666 2.416 -0.934 -23 218 -90
H13 -0.978 1.851 0.822 136 -249 -72
H14 -0.097 -1.105 0.341 299 -540 -124
H15 -0.949 -2.551 1.622 19 -190 -234
H16 -1.665 -1.990 3.152 9 -42 -115

C#CCN1C=CNC=C1

Energy above the relaxed shape: 184 meV

atom x y z Fx Fy Fz
C1 1.421 0.932 -2.515 49 -6 -24
C2 0.369 1.049 -1.939 -49 9 19
C3 -0.890 1.146 -1.185 11 7 -8
N4 -0.908 0.376 0.052 27 -16 3
C5 -0.819 -1.029 -0.140 -13 63 -10
C6 -0.301 -1.841 0.781 107 -99 43
N7 0.192 -1.350 2.013 2154 -1776 1303
C8 0.536 0.022 1.952 109 -72 62
C9 0.016 0.833 1.031 -23 24 -40
H10 2.346 0.833 -3.027 -11 1 7
H11 -1.716 0.802 -1.807 -5 0 -7
H12 -1.087 2.189 -0.936 0 -6 0
H13 -1.236 -1.412 -1.057 -15 -16 -13
H14 -0.289 -2.910 0.643 -12 17 -4
H15 1.003 -1.978 2.434 -2308 1867 -1329
H16 1.194 0.394 2.720 -16 4 -12
H17 0.244 1.887 1.017 -4 -1 9

COC(=O)c1ccc(SC)s1

Energy above the relaxed shape: 3360 meV

atom x y z Fx Fy Fz
C1 0.777 -1.978 -3.616 7818 2885 7372
O2 0.294 -1.239 -2.314 516 888 782
C3 1.216 -0.460 -1.624 -622 -867 -1608
O4 2.339 -0.346 -2.038 433 180 343
C5 0.686 0.277 -0.416 -4321 -6757 -6565
C6 1.288 1.070 0.304 4618 5316 5404
C7 0.480 1.647 1.335 21 -1035 -3410
C8 -0.833 1.491 1.164 -393 -3924 -1300
S9 -2.128 1.797 2.213 -1321 -422 1543
C10 -2.235 0.210 3.350 -1522 5846 995
S11 -0.952 0.128 -0.079 -2147 1173 599
H12 1.671 -2.559 -3.106 -1996 312 -1734
H13 -0.061 -2.398 -3.733 -5805 -3543 -2320
H14 1.248 -1.206 -4.127 64 963 -1933
H15 2.320 1.246 0.125 754 391 287
H16 0.799 2.258 2.022 2024 3167 3621
H17 -2.311 -0.558 2.746 -673 -3833 -2644
H18 -1.400 0.236 3.935 2348 -202 1308
H19 -3.085 0.470 4.010 203 -536 -736

C=C[C@H](OC/C=C/COC)c1ccccc1

Energy above the relaxed shape: 713 meV

atom x y z Fx Fy Fz
C1 1.760 2.004 0.706 -1957 -2214 -1561
C2 1.188 1.709 -0.481 349 1491 -1047
C3 0.186 0.629 -0.743 -39 -1388 756
O4 0.683 -0.345 -1.702 -694 1271 50
C5 1.813 -1.056 -1.259 -377 -1232 -1008
C6 1.439 -1.995 -0.157 1372 -197 1262
C7 2.071 -2.037 1.044 -900 682 -1280
C8 1.711 -2.950 2.167 -91 -178 -1397
O9 1.334 -2.256 3.292 -566 464 1644
C10 0.036 -1.687 3.246 548 634 -2298
C11 -1.166 1.159 -1.233 2814 -1205 993
C12 -1.869 1.979 -0.408 -822 1962 2197
C13 -3.083 2.511 -0.779 420 -1481 -2405
C14 -3.589 2.164 -2.082 -1261 1763 2803
C15 -2.898 1.325 -2.864 1579 -1263 -566
C16 -1.644 0.783 -2.419 -1834 -39 -3159
H17 1.520 1.347 1.519 62 -30 542
H18 2.426 2.776 0.830 1333 1609 278
H19 1.371 2.341 -1.405 25 -679 1246
H20 0.016 0.066 0.215 24 495 -565
H21 2.145 -1.624 -2.173 -254 426 900
H22 2.607 -0.399 -0.981 620 489 381
H23 0.682 -2.727 -0.362 -408 -200 -190
H24 2.788 -1.259 1.266 308 1 45
H25 0.938 -3.634 1.797 -153 -126 232
H26 2.573 -3.525 2.436 482 -445 275
H27 -0.705 -2.436 2.959 -84 -101 371
H28 0.013 -0.924 2.397 -126 -597 1143
H29 -0.174 -1.212 4.189 -30 -11 235
H30 -1.458 2.293 0.569 -112 -402 -616
H31 -3.639 3.136 -0.156 -679 895 922
H32 -4.578 2.582 -2.315 567 -318 -356
H33 -3.289 1.075 -3.828 14 -258 -377
H34 -1.093 0.145 -3.115 -127 180 549

N#CC[C@H]1[C@H]2[C@@H](c3ccc(C#N)cc3)[C@@H]12

Energy above the relaxed shape: 515 meV

atom x y z Fx Fy Fz
N1 0.008 -3.647 0.254 687 -1167 -401
C2 -0.577 -2.718 0.576 -661 1096 407
C3 -1.292 -1.497 0.931 -2279 -1416 76
C4 -2.268 -1.082 -0.186 -162 -68 -919
C5 -2.511 0.341 -0.562 1873 -585 -1457
C6 -1.160 0.658 -1.300 -1404 -1591 1993
C7 0.140 0.820 -0.549 -480 -2329 -2053
C8 1.155 -0.111 -0.809 579 -306 111
C9 2.384 -0.003 -0.141 -172 -934 -1050
C10 2.620 1.029 0.740 -1213 1466 753
C11 3.857 1.151 1.450 -3281 -410 -2032
N12 4.830 1.274 2.003 3449 406 1991
C13 1.588 1.979 0.994 -479 -1178 -1166
C14 0.339 1.831 0.310 2199 1394 2335
C15 -1.835 -0.667 -1.598 102 1302 2152
H16 -0.597 -0.770 1.192 1108 1388 277
H17 -1.931 -1.684 1.829 623 13 -534
H18 -3.187 -1.708 -0.217 757 355 195
H19 -3.441 0.843 -0.732 -201 12 -28
H20 -1.293 1.382 -2.040 -139 1095 -1224
H21 0.975 -0.957 -1.502 119 716 546
H22 3.176 -0.725 -0.339 -264 131 84
H23 1.741 2.781 1.690 49 138 153
H24 -0.444 2.498 0.575 -574 519 -27
H25 -2.241 -0.997 -2.528 -237 -45 -183

CC(=O)/C=C\C=C/c1cccs1

Energy above the relaxed shape: 3614 meV

atom x y z Fx Fy Fz
C1 -4.282 0.828 -0.610 657 2787 -1774
C2 -3.056 -0.007 -0.635 1077 13209 6930
O3 -2.975 -1.051 -0.906 448 -14278 -4836
C4 -1.789 0.692 0.128 -12493 7370 -3679
C5 -0.717 0.260 0.414 9176 -7960 47
C6 -0.378 -1.224 0.053 -3249 3346 1949
C7 0.821 -1.629 0.212 4947 -3589 -464
C8 2.069 -0.926 0.311 2742 2602 177
C9 2.540 0.284 -0.225 -2568 -963 -631
C10 3.846 0.694 0.008 -2196 -2725 994
C11 4.452 -0.191 0.801 1579 -725 1050
S12 3.464 -1.551 1.175 -36 -92 248
H13 -5.161 0.408 -0.938 -1592 -1903 -1320
H14 -4.642 1.227 0.313 927 590 975
H15 -4.094 1.666 -1.362 -238 -594 1241
H16 -1.955 1.817 0.268 -36 -1496 -8
H17 0.076 0.876 0.675 1398 749 989
H18 -1.186 -1.929 0.043 -122 -16 -397
H19 1.129 -2.703 0.125 -1124 582 142
H20 1.890 0.819 -0.870 -540 572 -491
H21 4.192 1.573 -0.298 1617 3287 -1218
H22 5.453 -0.003 1.193 -372 -755 77